Conformers (calculated, gas phase, atoms numbered as in the SMILES, hydrogens last, machine-learned potential, ±0.4 kJ/mol)

C#C[C@]1([C@@H](F)CO)C[C@](Cl)(/C(F)=C/[N+](=O)[O-])[C@](N)(OC)C[C@@]1(C)S

| conformer | shape | relative energy (kJ/mol) |
| --- | --- | --- |
| 1 | C2-C3-C4-F5 -153°; C3-C4-C6-O7 89°; C4-C6-O7-H29 79°; C8-C9-C11-F12 45°; C11-C13-N14-O15 -25°; C2 on C3 axial; C4 on C3 equatorial; Cl10 on C9 equatorial; C11 on C9 axial; N18 on C17 axial; O19 on C17 equatorial; C23 on C22 equatorial; S24 on C22 axial | 0.00 |
| 2 | C2-C3-C4-F5 -169°; C3-C4-C6-O7 169°; C4-C6-O7-H29 171°; C8-C9-C11-F12 44°; C11-C13-N14-O15 154°; C2 on C3 axial; C4 on C3 equatorial; Cl10 on C9 equatorial; C11 on C9 axial; N18 on C17 axial; O19 on C17 equatorial; C23 on C22 equatorial; S24 on C22 axial | 1.18 |
| 3 | C2-C3-C4-F5 77°; C3-C4-C6-O7 89°; C4-C6-O7-H29 -178°; C8-C9-C11-F12 47°; C11-C13-N14-O15 -31°; C2 on C3 axial; C4 on C3 equatorial; Cl10 on C9 equatorial; C11 on C9 axial; N18 on C17 axial; O19 on C17 equatorial; C23 on C22 equatorial; S24 on C22 axial | 4.28 |
| 4 | C2-C3-C4-F5 -174°; C3-C4-C6-O7 166°; C4-C6-O7-H29 171°; C8-C9-C11-F12 46°; C11-C13-N14-O15 148°; C2 on C3 axial; C4 on C3 equatorial; Cl10 on C9 equatorial; C11 on C9 axial; N18 on C17 axial; O19 on C17 equatorial; C23 on C22 equatorial; S24 on C22 axial | 7.20 |
| 5 | C2-C3-C4-F5 -157°; C3-C4-C6-O7 -176°; C4-C6-O7-H29 55°; C8-C9-C11-F12 -104°; C11-C13-N14-O15 20°; C2 on C3 axial; C4 on C3 equatorial; Cl10 on C9 equatorial; C11 on C9 axial; N18 on C17 axial; O19 on C17 equatorial; C23 on C22 equatorial; S24 on C22 axial | 15.91 |

NNC[C@](CB(O)O)(OC(=O)O)c1c[nH]nc1C(F)F

| conformer | shape | relative energy (kJ/mol) |
| --- | --- | --- |
| 1 | H21-N1-N2-C3 -89°; N1-N2-C3-C4 -82°; N2-C3-C4-C5 179°; C3-C4-C5-B6 79°; C4-C5-B6-O7 -76° | 0.00 |
| 2 | H21-N1-N2-C3 -32°; N1-N2-C3-C4 -174°; N2-C3-C4-C5 -173°; C3-C4-C5-B6 -63°; C4-C5-B6-O7 -24° | 0.68 |
| 3 | H21-N1-N2-C3 -142°; N1-N2-C3-C4 -78°; N2-C3-C4-C5 52°; C3-C4-C5-B6 52°; C4-C5-B6-O7 25° | 18.64 |
| 4 | H21-N1-N2-C3 -162°; N1-N2-C3-C4 -179°; N2-C3-C4-C5 173°; C3-C4-C5-B6 67°; C4-C5-B6-O7 -10° | 19.82 |
| 5 | H21-N1-N2-C3 -87°; N1-N2-C3-C4 -80°; N2-C3-C4-C5 -170°; C3-C4-C5-B6 81°; C4-C5-B6-O7 -62° | 29.67 |

Nc1ccc(C2=C[C@H](Oc3ccccc3)C2)cc1

| conformer | shape | relative energy (kJ/mol) |
| --- | --- | --- |
| 1 | H19-N1-C2-C3 -26°; C4-C5-C6-C7 178°; C7-C8-O9-C10 -174°; C8-O9-C10-C11 -178° | 0.00 |
| 2 | H19-N1-C2-C3 158°; C4-C5-C6-C7 -2°; C7-C8-O9-C10 -176°; C8-O9-C10-C11 -67° | 10.99 |

C1C[C@H](/N=N/[C@H]2CC[C@@H]3CCSC[C@H]3N2)CN1

| conformer | shape | relative energy (kJ/mol) |
| --- | --- | --- |
| 1 | C2-C3-N4-N5 -23°; N4-N5-C6-C7 123°; N5 on C6 equatorial; C10 on C9 equatorial; C13 on C14 equatorial; C8 on C9 equatorial; N15 on C14 equatorial | 0.00 |
| 2 | C2-C3-N4-N5 128°; N4-N5-C6-C7 -143°; N5 on C6 equatorial; C10 on C9 equatorial; C13 on C14 equatorial; C8 on C9 equatorial; N15 on C14 equatorial | 1.03 |
| 3 | C2-C3-N4-N5 131°; N4-N5-C6-C7 -100°; N5 on C6 equatorial; C10 on C9 equatorial; C13 on C14 equatorial; C8 on C9 equatorial; N15 on C14 equatorial | 4.10 |
| 4 | C2-C3-N4-N5 125°; N4-N5-C6-C7 111°; N5 on C6 equatorial; C10 on C9 equatorial; C13 on C14 equatorial; C8 on C9 equatorial; N15 on C14 equatorial | 4.15 |
| 5 | C2-C3-N4-N5 134°; N4-N5-C6-C7 161°; N5 on C6 equatorial; C10 on C9 equatorial; C13 on C14 equatorial; C8 on C9 equatorial; N15 on C14 equatorial | 4.85 |

C1C[C@H](/N=N/[C@@H]2CC[C@H]3CCSC[C@H]3N2)CN1

| conformer | shape | relative energy (kJ/mol) |
| --- | --- | --- |
| 1 | C2-C3-N4-N5 119°; N4-N5-C6-C7 145°; N5 on C6 equatorial; C10 on C9 equatorial; C13 on C14 axial; C8 on C9 axial; N15 on C14 equatorial | 0.00 |
| 2 | C2-C3-N4-N5 119°; N4-N5-C6-C7 -123°; N5 on C6 equatorial; C10 on C9 equatorial; C13 on C14 axial; C8 on C9 axial; N15 on C14 equatorial | 2.93 |
| 3 | C2-C3-N4-N5 115°; N4-N5-C6-C7 -20°; N5 on C6 equatorial; C10 on C9 equatorial; C13 on C14 axial; C8 on C9 axial; N15 on C14 equatorial | 5.05 |
| 4 | C2-C3-N4-N5 -71°; N4-N5-C6-C7 -110°; N5 on C6 equatorial; C10 on C9 equatorial; C13 on C14 axial; C8 on C9 axial; N15 on C14 equatorial | 16.70 |
| 5 | C2-C3-N4-N5 134°; N4-N5-C6-C7 -103° | 17.80 |

C1C[C@H](/N=N/[C@@H]2CC[C@@H]3CCSC[C@@H]3N2)CN1

| conformer | shape | relative energy (kJ/mol) |
| --- | --- | --- |
| 1 | C2-C3-N4-N5 130°; N4-N5-C6-C7 -103° | 0.00 |
| 2 | C2-C3-N4-N5 137°; N4-N5-C6-C7 -94° | 0.93 |
| 3 | C2-C3-N4-N5 128°; N4-N5-C6-C7 -130° | 1.03 |
| 4 | C2-C3-N4-N5 116°; N4-N5-C6-C7 -102° | 2.70 |